# Bonds broken and formed (computed, isolated molecules, 298.15 K, bond dissociation enthalpies in kJ/mol, ±1.8 kJ/mol)

OCN=CCS + Cl → OCN=CCl + CS; broken C-C in OCN=CCS 354, Cl-H in Cl 431; formed C-Cl in OCN=CCl 364, C-H in CS 397; ΔH 785 - 761 = 24 kJ/mol